Conformers (computed, isolated molecules, atoms numbered as in the SMILES, hydrogens last, ±0.4 kJ/mol):

C#C[C@H]1CC[C@@H]1CC(C)=O:

{"conformer": "1", "shape": "C5-C6-C7-C8 71°; C6-C7-C8-C9 -179°", "energy_above_the_lowest_kj_per_mol": 0.00}
{"conformer": "2", "shape": "C5-C6-C7-C8 71°; C6-C7-C8-C9 -172°", "energy_above_the_lowest_kj_per_mol": 0.03}
{"conformer": "3", "shape": "C5-C6-C7-C8 -169°; C6-C7-C8-C9 -56°", "energy_above_the_lowest_kj_per_mol": 2.19}
{"conformer": "4", "shape": "C5-C6-C7-C8 66°; C6-C7-C8-C9 82°", "energy_above_the_lowest_kj_per_mol": 3.04}
{"conformer": "5", "shape": "C5-C6-C7-C8 -55°; C6-C7-C8-C9 -179°", "energy_above_the_lowest_kj_per_mol": 3.57}

O=CC(=O)C(=O)O:

{"conformer": "1", "shape": "O1-C2-C3-O4 167°; C2-C3-C5-O6 -69°; C3-C5-O7-H9 179°", "energy_above_the_lowest_kj_per_mol": 0.00}
{"conformer": "2", "shape": "O1-C2-C3-O4 1°; C2-C3-C5-O6 1°; C3-C5-O7-H9 0°; hydrogen bond O7-H···O4 2.09 Å", "energy_above_the_lowest_kj_per_mol": 0.50}
{"conformer": "3", "shape": "O1-C2-C3-O4 -180°; C2-C3-C5-O6 180°; C3-C5-O7-H9 0°; hydrogen bond O7-H···O1 1.81 Å", "energy_above_the_lowest_kj_per_mol": 3.10}
{"conformer": "4", "shape": "O1-C2-C3-O4 180°; C2-C3-C5-O6 0°; C3-C5-O7-H9 180°", "energy_above_the_lowest_kj_per_mol": 9.69}

C#C/C=C\[C@H]1C[C@H]1Br:

{"conformer": "1", "shape": "C3-C4-C5-C6 145°", "energy_above_the_lowest_kj_per_mol": 0.00}
{"conformer": "2", "shape": "C3-C4-C5-C6 71°", "energy_above_the_lowest_kj_per_mol": 8.90}